# Computed heats of reaction (gas phase, 298.15 K, ±0.03 eV)

reaction,type,heat of reaction (eV),Gibbs energy of reaction (eV),log10 K
CNC(=O)OCOC(F)(F)F + O ⇌ O=C(O)OCOC(F)(F)F + CN,reverse of the condensation of the acid with methylamine,0.455,0.444,-7.5
COC(=O)OCOC(F)(F)F + O ⇌ O=C(O)OCOC(F)(F)F + CO,reverse of the esterification with methanol,0.222,0.169,-2.8
O=C(O)O + OCOc1ccccc1 ⇌ O=C(O)OCOc1ccccc1 + O,reverse of the hydrolysis of the C(=O)-O bond,-0.031,0.015,-0.3
O=C(O)OCOc1ccccc1Cl + Cl ⇌ O=C(O)OCOc1ccccc1 + ClCl,reverse of the chlorination of the aromatic ring,1.180,1.152,-19.5
O=C(O)OC(S)Cl + Cl ⇌ O=C(O)OCS + ClCl,reverse of the chlorination of a saturated carbon,1.066,1.062,-17.9
CNC(=O)OCS + O ⇌ O=C(O)OCS + CN,reverse of the condensation of the acid with methylamine,0.417,0.412,-7.0
COC(=O)OC[N+](=O)[O-] + O ⇌ O=C(O)OC[N+](=O)[O-] + CO,reverse of the esterification with methanol,0.234,0.186,-3.1
CNC(=O)OC[N+](=O)[O-] + O ⇌ O=C(O)OC[N+](=O)[O-] + CN,reverse of the condensation of the acid with methylamine,0.486,0.476,-8.0
COC(=O)OC[SiH3] + O ⇌ O=C(O)OC[SiH3] + CO,reverse of the esterification with methanol,0.203,0.153,-2.6
O=C(O)O + OC[SiH3] ⇌ O=C(O)OC[SiH3] + O,reverse of the hydrolysis of the C(=O)-O bond,-0.195,-0.164,2.8
O=C(O)OCc1ccc(C(F)(F)F)cc1Cl + Cl ⇌ O=C(O)OCc1ccc(C(F)(F)F)cc1 + ClCl,reverse of the chlorination of the aromatic ring,1.222,1.185,-20.0
O=C(O)OC(Cl)c1ccc(C(F)(F)F)cc1 + Cl ⇌ O=C(O)OCc1ccc(C(F)(F)F)cc1 + ClCl,reverse of the chlorination of a saturated carbon,1.224,1.205,-20.4
COC(=O)OCc1ccco1 + O ⇌ O=C(O)OCc1ccco1 + CO,reverse of the esterification with methanol,0.202,0.149,-2.5
COC(=O)O + Cc1ccco1 ⇌ O=C(O)OCc1ccco1 + C,reverse of the exchange of groups with methane,-0.115,-0.010,0.2
COC(=O)O + Cc1ccncc1 ⇌ O=C(O)OCc1ccncc1 + C,reverse of the exchange of groups with methane,-0.114,0.017,-0.3
COC(=O)OCc1ccncc1 + O ⇌ O=C(O)OCc1ccncc1 + CO,reverse of the esterification with methanol,0.208,0.152,-2.6